# Conformers of COC(=O)c1nccc(OC)n1 (calculated, isolated molecules, atoms numbered as in the SMILES, hydrogens last, ±0.1 kcal/mol)

| conformer | shape | relative energy (kcal/mol) |
| --- | --- | --- |
| 1 | C1-O2-C3-O4 0°; O2-C3-C5-N6 -15°; C8-C9-O10-C11 -180° | 0.00 |
| 2 | C1-O2-C3-O4 0°; O2-C3-C5-N6 0°; C8-C9-O10-C11 180° | 0.01 |
| 3 | C1-O2-C3-O4 0°; O2-C3-C5-N6 179°; C8-C9-O10-C11 -180° | 0.53 |
| 4 | C1-O2-C3-O4 0°; O2-C3-C5-N6 -179°; C8-C9-O10-C11 0° | 4.90 |
| 5 | C1-O2-C3-O4 0°; O2-C3-C5-N6 0°; C8-C9-O10-C11 0° | 4.96 |